Isomers (calculated, gas phase, 298.15 K)

**C8H14O4 (±0.9 kJ/mol)**

isomer,ΔH relative to the lowest isomer listed (kJ/mol)
O=C(OO)[C@@H]1CCC[C@@H](CO)C1,7
O=C(OO)[C@@H]1CCC[C@H](CO)C1,0

**C11H10O4 (±3 kJ/mol)**

isomer,ΔH relative to the lowest isomer listed (kJ/mol)
O=C/C(O)=C/C(=O)COc1ccccc1,180
COC(=O)CC(=O)c1cccc(C=O)c1,87
CC(=O)c1cccc(C(=O)OCC=O)c1,84
COC(=O)c1cccc(/C=C/C(=O)O)c1,34
O=C(O)/C=C/c1cccc(CC(=O)O)c1,0

**C20H31NO2S (±4 kJ/mol)**

isomer,ΔH relative to the lowest isomer listed (kJ/mol)
C[C@@H](CCCc1ccccc1)[C@H]1CC[C@@]1(CCO)N[C@@H]1CCSO1,140
C#C[C@@H]1CCC[C@@H](C(C)C)[C@]1(NC(C)=O)C(=O)C[C@@H]1CCCSC1,82
CSc1ccoc1N(CC1CCCCCC1)C(=O)C1CCCCC1,6
CC[C@@]1(N(C)[C@@H](O)C(=O)c2ccccc2)CC[C@@H](C)[C@@H](C(C)C)S1,0

**C9H17NO (±0.9 kJ/mol)**

isomer,ΔH relative to the lowest isomer listed (kJ/mol)
OC[C@@H]1CCC[C@@H](C2CC2)N1,10
OC[C@@H]1CCC[C@H](C2CC2)N1,0